Bond lengths and angles, computed (gas phase, atoms numbered as in the SMILES, hydrogens last)

**c1ncc(O[C@@H]2CC[C@H]3CC[C@H]3C2)nn1**

bond	length (Å)
C1:N2	1.352
N2:C3	1.309
C3:C4	1.413
C4-O5	1.334
O5-C6	1.447
C6-C7	1.517
C7-C8	1.525
C8-C9	1.528
C9-C10	1.547
C10-C11	1.547
C11-C12	1.547
C12-C13	1.519
C4:N14	1.316
N14:N15	1.347
N15:C1	1.315
C13-C6	1.514
C12-C9	1.552
C1-H16	1.080
C3-H17	1.082
C6-H18	1.091
C7-H19	1.089
C7-H20	1.094
C8-H21	1.094
C8-H22	1.090
C9-H23	1.090
C10-H24	1.089
C10-H25	1.089
C11-H26	1.090
C11-H27	1.088
C12-H28	1.091
C13-H29	1.092
C13-H30	1.093

angle	value (degrees)
N2-C1-N15	126.8
C1-N2-C3	114.8
N2-C3-C4	120.3
C3-C4-O5	116.8
C3-C4-N14	121.9
O5-C4-N14	121.4
C4-O5-C6	117.8
O5-C6-C7	111.0
O5-C6-C13	105.6
C7-C6-C13	111.3
C6-C7-C8	108.7
C7-C8-C9	112.1
C8-C9-C10	112.4
C8-C9-C12	112.3

**CS(=O)(=O)c1ncccc1F**

bond	length (Å)
C1-S2	1.761
S2=O3	1.431
S2=O4	1.431
S2-C5	1.789
C5:N6	1.326
N6:C7	1.336
C7:C8	1.388
C8:C9	1.389
C9:C10	1.380
C10-F11	1.328
C10:C5	1.391
C1-H12	1.084
C1-H13	1.088
C1-H14	1.084
C7-H15	1.081
C8-H16	1.080
C9-H17	1.080

angle	value (degrees)
C1-S2-O3	108.7
C1-S2-O4	108.7
C1-S2-C5	103.0
O3-S2-O4	120.2
O3-S2-C5	107.3
O4-S2-C5	107.5
S2-C5-N6	117.7
S2-C5-C10	119.6
N6-C5-C10	122.7
C5-N6-C7	117.9
N6-C7-C8	123.0
C7-C8-C9	119.1
C8-C9-C10	117.6
C9-C10-F11	120.1

**NN[C@@]12COC[C@@H]1CCS2**

bond	length (Å)
N1-N2	1.428
N2-C3	1.447
C3-C4	1.539
C4-O5	1.419
O5-C6	1.417
C6-C7	1.527
C7-C8	1.525
C8-C9	1.519
C9-S10	1.812
C7-C3	1.548
S10-C3	1.848
N1-H11	1.016
N1-H12	1.009
N2-H13	1.016
C4-H14	1.093
C4-H15	1.085
C6-H16	1.095
C6-H17	1.088
C7-H18	1.092
C8-H19	1.091
C8-H20	1.091
C9-H21	1.091
C9-H22	1.088

angle	value (degrees)
N1-N2-C3	109.1
N2-C3-C4	110.4
N2-C3-C7	110.1
N2-C3-S10	113.4
C4-C3-C7	103.9
C4-C3-S10	111.7
C7-C3-S10	106.9
C3-C4-O5	105.4
C4-O5-C6	104.7
O5-C6-C7	104.3
C6-C7-C8	113.2
C6-C7-C3	101.8
C8-C7-C3	109.5
C7-C8-C9	107.0

**OB(O)c1cccc(-c2ccncc2)c1**

bond	length (Å)
O1-B2	1.361
B2-O3	1.366
B2-C4	1.566
C4:C5	1.398
C5:C6	1.390
C6:C7	1.388
C7:C8	1.398
C8-C9	1.478
C9:C10	1.395
C10:C11	1.388
C11:N12	1.335
N12:C13	1.336
C13:C14	1.389
C8:C15	1.395
C15:C4	1.398
C14:C9	1.395
O1-H16	0.959
O3-H17	0.956
C5-H18	1.084
C6-H19	1.081
C7-H20	1.082
C10-H21	1.081
C11-H22	1.083
C13-H23	1.082
C14-H24	1.081
C15-H25	1.082

angle	value (degrees)
O1-B2-O3	117.8
O1-B2-C4	118.0
O3-B2-C4	124.1
B2-C4-C5	122.6
B2-C4-C15	119.4
C5-C4-C15	118.0
C4-C5-C6	121.1
C5-C6-C7	119.9
C6-C7-C8	120.5
C7-C8-C9	120.6
C7-C8-C15	118.7
C9-C8-C15	120.8
C8-C9-C10	121.5
C8-C9-C14	121.6

**C1C[C@@H]2NC[C@@H]3SCC[C@@H]3O[C@@H]2C1**

bond	length (Å)
C1-C2	1.524
C2-C3	1.524
C3-N4	1.445
N4-C5	1.451
C5-C6	1.530
C6-S7	1.832
S7-C8	1.822
C8-C9	1.524
C9-C10	1.517
C10-O11	1.415
O11-C12	1.419
C12-C13	1.535
C13-C1	1.532
C12-C3	1.559
C10-C6	1.531
C1-H14	1.092
C1-H15	1.088
C2-H16	1.094
C2-H17	1.088
C3-H18	1.096
N4-H19	1.014
C5-H20	1.092
C5-H21	1.094
C6-H22	1.093
C8-H23	1.087
C8-H24	1.087
C9-H25	1.090
C9-H26	1.089
C10-H27	1.097
C12-H28	1.095
C13-H29	1.090
C13-H30	1.088

angle	value (degrees)
C2-C1-C13	102.8
C1-C2-C3	102.9
C2-C3-N4	112.4
C2-C3-C12	104.3
N4-C3-C12	117.0
C3-N4-C5	114.4
N4-C5-C6	115.7
C5-C6-S7	110.5
C5-C6-C10	117.1
S7-C6-C10	105.4
C6-S7-C8	94.3
S7-C8-C9	105.4
C8-C9-C10	106.1
C9-C10-O11	106.4

**C1C[C@@H]2NC[C@@H]3SCC[C@@H]3O[C@H]2C1**

bond	length (Å)
C1-C2	1.548
C2-C3	1.523
C3-N4	1.453
N4-C5	1.462
C5-C6	1.524
C6-S7	1.832
S7-C8	1.813
C8-C9	1.518
C9-C10	1.519
C10-O11	1.416
O11-C12	1.423
C12-C13	1.524
C13-C1	1.544
C12-C3	1.531
C10-C6	1.553
C1-H14	1.088
C1-H15	1.088
C2-H16	1.093
C2-H17	1.088
C3-H18	1.095
N4-H19	1.012
C5-H20	1.090
C5-H21	1.096
C6-H22	1.090
C8-H23	1.087
C8-H24	1.088
C9-H25	1.090
C9-H26	1.091
C10-H27	1.092
C12-H28	1.096
C13-H29	1.092
C13-H30	1.088

angle	value (degrees)
C2-C1-C13	105.6
C1-C2-C3	104.7
C2-C3-N4	114.4
C2-C3-C12	101.6
N4-C3-C12	117.3
C3-N4-C5	113.4
N4-C5-C6	112.5
C5-C6-S7	108.4
C5-C6-C10	114.4
S7-C6-C10	106.8
C6-S7-C8	94.0
S7-C8-C9	104.1
C8-C9-C10	106.5
C9-C10-O11	106.8